Distorted molecules: calculated positions (Å) and forces (eV/Å, ±0.009); atoms in the order of the SMILES, hydrogens last

## NC/C=C\OCc1ccco1

Energy above the relaxed shape: 1.016 eV

N1: at (0.196, 2.305, 0.773); force (0.457, -1.404, 1.332)
C2: at (-0.115, 1.951, -0.563); force (-0.613, 7.457, -2.629)
C3: at (0.989, 1.449, -1.332); force (0.830, -1.713, 0.067)
C4: at (0.892, 0.256, -1.911); force (0.374, -0.291, -0.439)
O5: at (-0.303, -0.412, -2.035); force (0.071, -0.017, 0.123)
C6: at (-0.296, -1.670, -1.362); force (-0.024, -0.005, 0.011)
C7: at (-0.340, -1.507, 0.112); force (0.011, -0.018, -0.032)
C8: at (0.583, -1.664, 1.095); force (0.007, 0.004, 0.007)
C9: at (-0.058, -1.284, 2.317); force (0.015, 0.007, 0.027)
C10: at (-1.318, -0.919, 1.976); force (-0.006, -0.003, 0.027)
O11: at (-1.511, -1.048, 0.639); force (-0.017, 0.001, 0.003)
H12: at (0.233, 1.392, 1.209); force (0.264, 0.089, 0.980)
H13: at (-0.535, 2.821, 1.246); force (-0.091, -0.045, -0.309)
H14: at (-0.253, 3.151, -1.068); force (0.174, -2.781, 0.887)
H15: at (-1.065, 1.604, -0.826); force (-1.243, -1.431, 0.091)
H16: at (1.962, 1.922, -1.313); force (-0.161, 0.126, 0.102)
H17: at (1.747, -0.256, -2.343); force (-0.038, 0.029, -0.201)
H18: at (0.597, -2.241, -1.628); force (0.008, -0.002, -0.009)
H19: at (-1.177, -2.198, -1.718); force (-0.003, -0.001, -0.002)
H20: at (1.595, -2.002, 0.961); force (0.002, -0.001, -0.002)
H21: at (0.361, -1.282, 3.309); force (-0.010, 0.003, -0.033)
H22: at (-2.161, -0.568, 2.542); force (-0.008, -0.002, 0.000)

Bond to hydrogen, length, relaxed length, force on H away from its neighbour:
N1–H12 1.012 1.012 0.351
N1–H13 1.012 1.012 -0.102
C2–H14 1.309 1.091 -2.909
C2–H15 1.045 1.091 1.582
C3–H16 1.082 1.082 -0.088
C4–H17 1.086 1.086 0.036
C6–H18 1.093 1.093 0.010
C6–H19 1.087 1.087 0.004
C8–H20 1.075 1.075 0.002
C9–H21 1.077 1.077 -0.034
C10–H22 1.074 1.074 0.006

## COCC=C=C[SiH3]

Energy above the relaxed shape: 6.643 eV

C1: at (-1.549, -0.357, 1.542); force (-2.714, 4.201, 0.836)
O2: at (-0.728, -1.112, 2.153); force (7.529, -6.629, 0.215)
C3: at (0.444, -1.759, 0.934); force (-7.593, 1.553, 0.295)
C4: at (1.030, -0.590, 0.630); force (6.348, 0.211, 9.834)
C5: at (1.283, -0.170, -0.449); force (0.348, 7.112, -15.256)
C6: at (1.174, 0.459, -1.772); force (-5.770, 1.129, 11.495)
Si7: at (-0.060, 1.929, -1.943); force (3.121, -1.589, -3.728)
H8: at (-1.067, 0.682, 1.347); force (-1.564, -1.300, -0.515)
H9: at (-2.166, -0.884, 0.872); force (-0.547, 0.047, -2.157)
H10: at (-2.185, -0.409, 2.431); force (-1.539, 2.121, -0.117)
H11: at (-0.199, -2.024, 0.075); force (-0.036, -0.371, 0.682)
H12: at (0.845, -2.523, 1.386); force (2.420, -3.589, 2.543)
H13: at (2.169, -0.201, 1.367); force (-3.453, -0.913, -1.253)
H14: at (1.776, 0.140, -2.397); force (5.586, -2.780, -6.223)
H15: at (-0.900, 1.505, -3.159); force (0.223, 0.636, 0.920)
H16: at (-0.667, 2.269, -0.793); force (-1.721, 0.406, 2.615)
H17: at (0.873, 3.078, -2.253); force (-0.636, -0.244, -0.184)

Bond to hydrogen, length, relaxed length, force on H away from its neighbour:
C1–H8 1.162 1.093 -1.725
C1–H9 1.052 1.094 1.671
C1–H10 1.094 1.085 0.699
C3–H11 1.105 1.094 -0.420
C3–H12 0.974 1.089 4.991
C4–H13 1.411 1.083 -3.693
C6–H14 0.925 1.085 8.803
Si7–H15 1.538 1.476 -1.025
Si7–H16 1.344 1.474 3.117
Si7–H17 1.512 1.475 -0.540

## CS(=O)(=O)[C@H]1C(=O)NC(=O)[C@@H]1c1ccc(N)cc1

Energy above the relaxed shape: 6.896 eV

C1: at (0.505, 4.131, -0.099); force (-6.361, -1.857, -0.440)
S2: at (0.443, 2.673, 0.993); force (-10.720, 3.189, -3.671)
O3: at (-1.063, 2.535, 1.289); force (4.346, -0.056, -0.758)
O4: at (1.272, 2.838, 2.045); force (4.718, 0.225, 5.022)
C5: at (0.789, 1.314, 0.047); force (2.367, -0.146, -5.689)
C6: at (2.307, 1.346, -0.332); force (5.579, 4.871, -3.370)
O7: at (2.882, 2.309, -1.084); force (-3.487, -4.566, 3.449)
N8: at (3.132, 0.373, 0.246); force (-17.900, 0.563, 1.805)
C9: at (2.079, -0.437, 1.065); force (3.108, -3.085, 0.321)
O10: at (2.370, -1.466, 1.684); force (-0.817, 3.163, -1.555)
C11: at (0.677, 0.113, 0.824); force (-2.485, -3.345, 4.910)
C12: at (-0.389, -0.994, 0.338); force (8.624, 0.006, -2.469)
C13: at (0.212, -2.011, -0.612); force (0.754, 2.228, 1.712)
C14: at (-0.723, -2.796, -1.198); force (1.162, -4.225, -0.768)
C15: at (-2.056, -2.769, -0.757); force (-1.648, -2.653, -3.294)
N16: at (-3.076, -3.771, -1.498); force (2.034, 5.572, 2.577)
C17: at (-2.489, -1.757, 0.040); force (-4.193, -0.274, -0.844)
C18: at (-1.650, -0.805, 0.573); force (-1.295, -2.284, -0.963)
H19: at (-0.360, 3.950, -0.976); force (2.143, 0.282, 2.459)
H20: at (0.171, 5.009, 0.450); force (0.358, -0.240, 0.247)
H21: at (1.351, 4.176, -0.599); force (4.314, 0.515, -1.913)
H22: at (0.299, 1.345, -1.082); force (0.608, -0.017, 3.185)
H23: at (3.985, 0.333, 0.194); force (11.330, -0.612, -0.569)
H24: at (0.246, 0.294, 2.016); force (1.355, -0.005, -3.216)
H25: at (1.397, -2.105, -0.805); force (-3.146, 0.326, 0.517)
H26: at (-0.362, -3.765, -1.789); force (-0.878, 2.418, 0.877)
H27: at (-3.901, -3.739, -0.931); force (-0.227, -1.022, -0.167)
H28: at (-2.684, -4.580, -1.875); force (0.427, -1.433, 0.062)
H29: at (-3.613, -1.610, 0.030); force (1.369, -0.218, 0.636)
H30: at (-1.921, -0.024, 1.138); force (-1.436, 2.681, 1.906)

Bond to hydrogen, length, relaxed length, force on H away from its neighbour:
C1–H19 1.245 1.087 -3.262
C1–H20 1.088 1.087 -0.179
C1–H21 0.984 1.085 4.706
C5–H22 1.231 1.089 -3.163
N8–H23 0.856 1.009 11.360
C11–H24 1.280 1.092 -3.451
C13–H25 1.204 1.082 -3.204
C14–H26 1.191 1.081 -2.669
N16–H27 1.002 1.006 0.060
N16–H28 0.975 1.007 1.337
C17–H29 1.134 1.082 -1.391
C18–H30 1.001 1.083 3.555

## S=C(NOc1ccccc1)NOc1ccccc1

Energy above the relaxed shape: 11.942 eV

S1: at (2.397, 4.222, -1.167); force (-1.148, -2.254, 1.452)
C2: at (1.538, 2.771, -0.566); force (4.829, 2.200, -5.047)
N3: at (0.262, 2.916, -0.298); force (0.849, -4.860, -1.304)
O4: at (-0.036, 2.013, 0.664); force (-3.242, -4.123, 1.162)
C5: at (-1.062, 1.046, 0.264); force (0.019, 0.685, -0.444)
C6: at (-1.748, 0.992, -1.013); force (12.599, 10.952, 1.996)
C7: at (-2.722, 0.328, -1.105); force (-15.769, -9.280, -1.996)
C8: at (-3.287, -0.455, 0.030); force (-0.580, -3.597, -3.698)
C9: at (-2.494, -0.625, 1.171); force (-6.114, -5.493, -2.796)
C10: at (-1.447, 0.144, 1.224); force (5.667, 3.641, 3.258)
N11: at (2.207, 1.547, -0.912); force (-1.145, 1.658, 1.706)
O12: at (1.383, 0.468, -1.235); force (-1.944, 0.494, -3.763)
C13: at (1.359, -0.752, -0.522); force (4.705, 7.521, 2.505)
C14: at (2.133, -0.524, 0.570); force (-0.382, -5.610, 4.436)
C15: at (1.973, -1.905, 1.485); force (2.591, 6.354, -0.608)
C16: at (1.260, -2.885, 1.088); force (-2.473, -5.304, -2.291)
C17: at (0.553, -2.712, -0.305); force (-0.848, -22.593, 15.062)
C18: at (0.564, -1.775, -0.935); force (-2.076, 16.589, -15.623)
H19: at (-0.026, 3.719, 0.042); force (-1.284, 5.348, 1.341)
H20: at (-1.587, 1.826, -1.734); force (0.688, -1.060, 0.313)
H21: at (-3.397, 0.357, -2.118); force (1.696, -0.191, 2.602)
H22: at (-4.070, -1.511, -0.373); force (2.130, 3.736, 1.552)
H23: at (-2.796, -1.690, 1.559); force (1.193, 2.613, 0.763)
H24: at (-0.876, 0.212, 2.170); force (-0.016, -0.237, -0.618)
H25: at (2.915, 1.841, -1.616); force (-0.696, -0.908, 0.414)
H26: at (2.738, 0.364, 1.011); force (-1.489, -1.844, -1.433)
H27: at (2.409, -1.959, 2.431); force (1.060, 0.255, 1.278)
H28: at (1.317, -4.064, 1.761); force (-0.634, 3.918, -2.412)
H29: at (0.056, -3.765, -0.386); force (0.329, 2.339, -1.017)
H30: at (0.000, -1.532, -2.044); force (1.483, -0.946, 3.207)

Bond to hydrogen, length, relaxed length, force on H away from its neighbour:
N3–H19 0.918 1.012 5.575
C6–H20 1.114 1.078 -0.897
C7–H21 1.218 1.080 -3.109
C8–H22 1.375 1.080 -4.537
C9–H23 1.173 1.081 -2.427
C10–H24 1.107 1.080 -0.551
N11–H25 1.041 1.012 -1.010
C14–H26 1.161 1.078 -2.729
C15–H27 1.043 1.080 1.589
C16–H28 1.359 1.080 -4.621
C17–H29 1.167 1.081 -2.180
C18–H30 1.268 1.080 -3.647

## O=C(O)CCOC(=O)Cc1ccc(F)cc1

Energy above the relaxed shape: 0.488 eV

O1: at (1.346, 1.091, 2.273); force (1.259, 0.971, -0.237)
C2: at (0.286, 0.574, 2.203); force (-2.376, -1.698, 0.795)
O3: at (-0.902, 1.224, 2.020); force (0.833, -0.566, -0.056)
C4: at (0.030, -0.922, 2.440); force (-0.184, 0.295, -0.914)
C5: at (1.236, -1.726, 1.953); force (-3.714, -2.010, -0.134)
O6: at (1.375, -1.509, 0.581); force (1.252, 0.883, -1.706)
C7: at (0.534, -2.043, -0.303); force (-2.257, -2.142, 2.237)
O8: at (-0.314, -2.873, 0.058); force (1.383, 1.316, -0.999)
C9: at (0.643, -1.467, -1.658); force (-0.121, 1.462, 0.309)
C10: at (0.003, -0.057, -1.640); force (0.684, -1.508, -0.284)
C11: at (0.772, 1.027, -1.258); force (0.106, -0.552, -0.089)
C12: at (0.206, 2.260, -1.205); force (-0.276, 1.403, 0.092)
C13: at (-1.122, 2.432, -1.530); force (-0.347, -0.300, 0.040)
F14: at (-1.702, 3.629, -1.452); force (0.132, 0.638, 0.109)
C15: at (-1.910, 1.382, -1.906); force (-0.672, -1.260, -0.453)
C16: at (-1.326, 0.110, -1.987); force (-0.755, -0.638, -0.065)
H17: at (-0.656, 2.137, 1.892); force (-0.052, 0.737, -0.090)
H18: at (-0.923, -1.240, 1.961); force (0.835, 0.217, 0.042)
H19: at (-0.127, -1.110, 3.486); force (0.090, 0.198, 0.674)
H20: at (2.106, -1.390, 2.388); force (1.905, 0.484, 0.968)
H21: at (0.988, -2.810, 2.135); force (0.675, 1.003, -0.048)
H22: at (0.121, -2.087, -2.335); force (-0.496, -0.703, -0.646)
H23: at (1.682, -1.418, -1.926); force (0.435, 0.185, -0.228)
H24: at (1.806, 0.912, -1.006); force (0.339, -0.144, 0.136)
H25: at (0.769, 3.118, -0.918); force (0.350, 0.444, 0.163)
H26: at (-2.970, 1.504, -2.132); force (0.394, 0.164, 0.055)
H27: at (-1.926, -0.791, -2.285); force (0.580, 1.120, 0.328)

Bond to hydrogen, length, relaxed length, force on H away from its neighbour:
O3–H17 0.954 0.965 0.704
C4–H18 1.113 1.087 -0.795
C4–H19 1.074 1.092 0.608
C5–H20 1.029 1.085 2.178
C5–H21 1.127 1.087 -1.121
C9–H22 1.056 1.086 1.072
C9–H23 1.074 1.088 0.486
C11–H24 1.070 1.081 0.375
C12–H25 1.066 1.080 0.586
C15–H26 1.091 1.079 -0.376
C16–H27 1.123 1.082 -1.296

## N#CCc1cccc(/C=C\N)c1

Energy above the relaxed shape: 1.379 eV

N1: at (-0.056, 0.957, 3.550); force (-1.735, 1.668, 1.313)
C2: at (0.609, 0.251, 2.961); force (2.160, -1.865, -1.189)
C3: at (1.532, -0.612, 2.220); force (-0.507, -2.042, -1.345)
C4: at (0.897, -0.889, 0.735); force (1.434, 1.656, 2.810)
C5: at (1.035, -2.153, 0.169); force (0.697, 0.415, 2.635)
C6: at (0.502, -2.309, -1.054); force (-1.006, -1.410, -4.239)
C7: at (-0.092, -1.249, -1.762); force (-0.151, -0.988, 0.521)
C8: at (-0.206, -0.004, -1.094); force (-1.369, 0.816, -5.162)
C9: at (-0.815, 1.069, -1.924); force (-0.557, 1.274, 6.701)
C10: at (-1.491, 2.119, -1.346); force (0.438, -0.104, -2.182)
N11: at (-1.687, 2.492, -0.043); force (-0.141, 0.918, -0.887)
C12: at (0.337, 0.263, 0.097); force (1.352, -4.608, 1.437)
H13: at (1.665, -1.646, 2.763); force (-0.192, 2.128, -0.943)
H14: at (2.511, -0.108, 2.095); force (-0.564, -0.357, 0.252)
H15: at (1.543, -2.969, 0.741); force (-0.618, 0.825, -0.654)
H16: at (0.549, -3.278, -1.630); force (0.115, 0.945, 0.978)
H17: at (-0.506, -1.448, -2.807); force (0.595, 0.599, 1.733)
H18: at (-0.930, 0.997, -2.894); force (-0.164, -0.574, -4.659)
H19: at (-1.916, 2.819, -2.060); force (-0.041, -0.006, 0.108)
H20: at (-2.479, 3.125, 0.068); force (0.499, -0.655, 0.286)
H21: at (-1.628, 1.714, 0.549); force (-0.216, -0.725, 1.493)
H22: at (0.408, 1.193, 0.517); force (-0.027, 2.090, 0.993)

Bond to hydrogen, length, relaxed length, force on H away from its neighbour:
C3–H13 1.175 1.089 -2.329
C3–H14 1.108 1.091 -0.689
C5–H15 1.119 1.083 -1.217
C6–H16 1.128 1.081 -1.306
C7–H17 1.141 1.082 -1.907
C9–H18 0.979 1.080 4.676
C10–H19 1.086 1.082 -0.059
N11–H20 1.020 1.004 -0.763
N11–H21 0.979 1.007 1.465
C12–H22 1.023 1.081 2.306